Bond lengths and angles, computed (gas phase, atoms numbered as in the SMILES, hydrogens last):

**COc1cccc(CCCc2ccccc2)c1**

bond: length (Å)
- C1-O2: 1.414
- O2-C3: 1.361
- C3:C4: 1.394
- C4:C5: 1.385
- C5:C6: 1.393
- C6:C7: 1.391
- C7-C8: 1.506
- C8-C9: 1.531
- C9-C10: 1.530
- C10-C11: 1.507
- C11:C12: 1.397
- C12:C13: 1.390
- C13:C14: 1.392
- C14:C15: 1.390
- C15:C16: 1.392
- C7:C17: 1.397
- C17:C3: 1.393
- C16:C11: 1.394
- C1-H18: 1.092
- C1-H19: 1.091
- C1-H20: 1.085
- C4-H21: 1.080
- C5-H22: 1.081
- C6-H23: 1.082
- C8-H24: 1.092
- C8-H25: 1.091
- C9-H26: 1.092
- C9-H27: 1.092
- C10-H28: 1.091
- C10-H29: 1.092
- C12-H30: 1.083
- C13-H31: 1.081
- C14-H32: 1.081
- C15-H33: 1.082
- C16-H34: 1.083
- C17-H35: 1.080

angle: value (degrees)
- C1-O2-C3: 116.9
- O2-C3-C4: 115.9
- O2-C3-C17: 124.0
- C4-C3-C17: 120.1
- C3-C4-C5: 119.4
- C4-C5-C6: 120.7
- C5-C6-C7: 120.1
- C6-C7-C8: 120.8
- C6-C7-C17: 119.3
- C8-C7-C17: 119.9
- C7-C8-C9: 112.9
- C8-C9-C10: 113.6
- C9-C10-C11: 113.8
- C10-C11-C12: 121.0

**C=CCC1CC1 (allylcyclopropane)**

bond: length (Å)
- C1=C2: 1.332
- C2-C3: 1.497
- C3-C4: 1.509
- C4-C5: 1.500
- C5-C6: 1.506
- C6-C4: 1.502
- C1-H7: 1.082
- C1-H8: 1.080
- C2-H9: 1.085
- C3-H10: 1.092
- C3-H11: 1.095
- C4-H12: 1.082
- C5-H13: 1.079
- C5-H14: 1.080
- C6-H15: 1.079
- C6-H16: 1.081

angle: value (degrees)
- C1-C2-C3: 124.5
- C2-C3-C4: 111.9
- C3-C4-C5: 119.7
- C3-C4-C6: 119.0
- C5-C4-C6: 60.2
- C4-C5-C6: 59.9
- C5-C6-C4: 59.8

**C#CCC(=N)c1ccc(Cl)cc1**

bond: length (Å)
- C1#C2: 1.205
- C2-C3: 1.461
- C3-C4: 1.515
- C4=N5: 1.276
- C4-C6: 1.487
- C6:C7: 1.396
- C7:C8: 1.387
- C8:C9: 1.389
- C9-Cl10: 1.729
- C9:C11: 1.388
- C11:C12: 1.389
- C12:C6: 1.396
- C1-H13: 1.062
- C3-H14: 1.093
- C3-H15: 1.088
- N5-H16: 1.020
- C7-H17: 1.082
- C8-H18: 1.080
- C11-H19: 1.080
- C12-H20: 1.080

angle: value (degrees)
- C1-C2-C3: 179.0
- C2-C3-C4: 113.1
- C3-C4-N5: 116.9
- C3-C4-C6: 118.3
- N5-C4-C6: 124.8
- C4-C6-C7: 120.3
- C4-C6-C12: 121.1
- C7-C6-C12: 118.6
- C6-C7-C8: 121.1
- C7-C8-C9: 119.1
- C8-C9-Cl10: 119.4
- C8-C9-C11: 121.0
- Cl10-C9-C11: 119.5
- C9-C11-C12: 119.2

**C#C/C=C/O[C@H](C=C)C(N)=O**

bond: length (Å)
- C1#C2: 1.208
- C2-C3: 1.423
- C3=C4: 1.341
- C4-O5: 1.355
- O5-C6: 1.417
- C6-C7: 1.499
- C7=C8: 1.330
- C6-C9: 1.533
- C9-N10: 1.348
- C9=O11: 1.215
- C1-H12: 1.061
- C3-H13: 1.081
- C4-H14: 1.080
- C6-H15: 1.093
- C7-H16: 1.082
- C8-H17: 1.079
- C8-H18: 1.079
- N10-H19: 1.002
- N10-H20: 1.003

angle: value (degrees)
- C1-C2-C3: 178.7
- C2-C3-C4: 120.3
- C3-C4-O5: 127.3
- C4-O5-C6: 116.7
- O5-C6-C7: 109.4
- O5-C6-C9: 112.9
- C7-C6-C9: 108.5
- C6-C7-C8: 124.7
- C6-C9-N10: 115.1
- C6-C9-O11: 120.1
- N10-C9-O11: 124.7